# Tautomers, computed (gas phase, 298.15 K, machine-learned potential, ±0.5 kcal/mol)

tautomer A: tautomer B | ΔH (A to B) (kcal/mol) | ΔG (A to B) (kcal/mol) | B at equilibrium (%)
CC(=O)Nc1ccccc1C(N)=O: C=C(O)Nc1ccccc1C(N)=O | 25.8 | 26.4 | <1
CC(=O)Nc1ccccc1C(N)=O: CC(=O)N=C1C=CC=CC1C(=N)O | 48.8 | 48.8 | <1
CC(=O)Nc1ccccc1C(N)=O: C=C(O)N=C1C=CC=CC1C(=N)O | 65.5 | 66.0 | <1
CCc1ncccc1SC: CC=C1NC=CC=C1SC | 19.9 | 19.7 | <1
COCOC(=O)C(N)C(F)(F)F: COCOC(O)C(=N)C(F)(F)F | 22.6 | 23.5 | <1
COCOC(=O)C(N)C(F)(F)F: COCOC(O)=C(N)C(F)(F)F | 20.3 | 20.5 | <1
Cc1ccc2ccc(N)nc2c1: Cc1ccc2ccc(=N)[nH]c2c1 | 9.1 | 8.8 | <1